Calculated acidities of COCC=COCC=O (isolated molecules, 298.15 K, from a machine-learned potential, ±0.5 kcal/mol)

| ion formed | atom | deprotonation enthalpy (kcal/mol) |
| --- | --- | --- |
| COCC=CO[CH-]C=O | C | 353.2 |